## Effects of one substituent (computed, isolated molecules, 298.15 K, machine-learned potential, ±0.5 kcal/mol)

### Bond dissociation enthalpy

| substituent | molecule | product | bond dissociation enthalpy (kcal/mol) |
| --- | --- | --- | --- |
| hydroxy | CS(=O)(=O)CNS(=O)(=O)CO | CS(=O)(=O)[CH]NS(=O)(=O)CO + [H] | 94.6 |
| cyclopropyl | CS(=O)(=O)CNS(=O)(=O)CC1CC1 | CS(=O)(=O)[CH]NS(=O)(=O)CC1CC1 + [H] | 93.7 |
| methyl | CCS(=O)(=O)NCS(C)(=O)=O | CCS(=O)(=O)N[CH]S(C)(=O)=O + [H] | 94.6 |
| formyl | CS(=O)(=O)CNS(=O)(=O)CC=O | CS(=O)(=O)[CH]NS(=O)(=O)CC=O + [H] | 95.7 |
| phenyl | CS(=O)(=O)CNS(=O)(=O)Cc1ccccc1 | CS(=O)(=O)[CH]NS(=O)(=O)Cc1ccccc1 + [H] | 94.2 |
| chloro | CS(=O)(=O)CNS(=O)(=O)CCl | CS(=O)(=O)[CH]NS(=O)(=O)CCl + [H] | 95.8 |
| carboxy | CS(=O)(=O)CNS(=O)(=O)CC(=O)O | CS(=O)(=O)[CH]NS(=O)(=O)CC(=O)O + [H] | 94.6 |
| trifluoromethyl | CS(=O)(=O)CNS(=O)(=O)CC(F)(F)F | CS(=O)(=O)[CH]NS(=O)(=O)CC(F)(F)F + [H] | 96.3 |

| substituent | molecule | product | bond dissociation enthalpy (kcal/mol) |
| --- | --- | --- | --- |
| methylsulfonyl | CS(=O)(=O)c1cccc(C(=O)OCCN)c1 | CS(=O)(=O)c1[c]ccc(C(=O)OCCN)c1 + [H] | 114.5 |
| acetamido | CC(=O)Nc1cccc(C(=O)OCCN)c1 | CC(=O)Nc1[c]ccc(C(=O)OCCN)c1 + [H] | 113.4 |
| fluoro | NCCOC(=O)c1cccc(F)c1 | NCCOC(=O)c1cc[c]c(F)c1 + [H] | 115.4 |
| H | NCCOC(=O)c1ccccc1 | NCCOC(=O)c1cc[c]cc1 + [H] | 112.8 |
| nitro | NCCOC(=O)c1cccc([N+](=O)[O-])c1 | NCCOC(=O)c1cc[c]c([N+](=O)[O-])c1 + [H] | 115.7 |
| trifluoromethyl | NCCOC(=O)c1cccc(C(F)(F)F)c1 | NCCOC(=O)c1cc[c]c(C(F)(F)F)c1 + [H] | 114.3 |
| methyl | Cc1cccc(C(=O)OCCN)c1 | Cc1[c]ccc(C(=O)OCCN)c1 + [H] | 112.7 |
| carboxy | NCCOC(=O)c1cccc(C(=O)O)c1 | NCCOC(=O)c1cc[c]c(C(=O)O)c1 + [H] | 114.0 |

### Proton affinity

| substituent | molecule | product | proton affinity (kcal/mol) |
| --- | --- | --- | --- |
| H | CC(=O)OC(=O)CP(C)C | CC(=O)OC(=[OH+])CP(C)C | 204.6 |
| propynyl | CC#CCC(=O)OC(=O)CP(C)C | CC#CCC(=O)OC(=[OH+])CP(C)C | 206.5 |
| amino | CP(C)CC(=O)OC(=O)CN | CP(C)CC(=[OH+])OC(=O)CN | 203.6 |
| methylthio | CSCC(=O)OC(=O)CP(C)C | CSCC(=O)OC(=[OH+])CP(C)C | 204.6 |
| cyano | CP(C)CC(=O)OC(=O)CC#N | CP(C)CC(=[OH+])OC(=O)CC#N | 196.4 |
| silyl | CP(C)CC(=O)OC(=O)C[SiH3] | CP(C)CC(=[OH+])OC(=O)C[SiH3] | 207.7 |
| cyclobutyl | CP(C)CC(=O)OC(=O)CC1CCC1 | CP(C)CC(=[OH+])OC(=O)CC1CCC1 | 207.8 |